# Computed reaction energies (gas phase, 298.15 K, ±0.03 eV)

reaction: reaction enthalpy (eV)
SC1CCN(C2CC2)C1 + hydrogen, [H][H] -> CCCN1CCC(S)C1: -1.526
CC(C)CC=CC=O + hydrogen peroxide, OO -> CC(C)CC=CC(=O)O + water, O: -3.766